Relaxed molecules: calculated positions (Å); atoms in the order of the SMILES, hydrogens last

atom,x (Å),y (Å),z (Å)
C1,-2.385,-0.927,0.908
C2,-2.206,0.590,0.875
C3,-2.854,1.182,-0.375
C4,-0.747,0.969,0.971
C5,-0.273,1.750,2.023
C6,1.071,2.106,2.094
C7,1.959,1.677,1.121
C8,1.514,0.873,0.067
C9,2.464,0.420,-0.960
C10,2.453,-0.772,-1.576
C11,1.527,-1.873,-1.245
C12,1.547,-3.133,-1.986
O13,0.511,-2.181,-2.225
C14,0.158,0.545,-0.003
H15,-1.941,-1.355,1.806
H16,-3.443,-1.189,0.887
H17,-1.908,-1.391,0.042
H18,-2.707,1.012,1.750
H19,-3.917,0.941,-0.405
H20,-2.393,0.777,-1.276
H21,-2.745,2.266,-0.398
H22,-0.964,2.092,2.783
H23,1.422,2.721,2.912
H24,3.004,1.955,1.175
H25,3.242,1.124,-1.232
H26,3.178,-0.962,-2.358
H27,1.155,-1.892,-0.228
H28,1.228,-4.044,-1.497
H29,2.252,-3.251,-2.800
H30,-0.200,-0.030,-0.848

SMILES: CC(C)c1cccc(/C=C\[C@@H]2CO2)c1


atom,x (Å),y (Å),z (Å)
N1,-0.116,3.444,2.117
C2,0.261,2.675,1.340
C3,0.696,1.684,0.357
C4,-0.488,0.806,-0.095
C5,-1.172,0.156,1.077
C6,-1.123,-1.151,1.337
C7,-0.360,-2.137,0.503
C8,0.638,-1.442,-0.419
C9,-0.060,-0.278,-1.088
N10,0.798,0.363,-2.142
O11,0.224,1.086,-2.942
O12,2.003,0.166,-2.109
H13,1.479,1.073,0.807
H14,1.131,2.216,-0.490
H15,-1.200,1.462,-0.600
H16,-1.725,0.817,1.733
H17,-1.662,-1.534,2.194
H18,0.165,-2.840,1.149
H19,-1.063,-2.736,-0.085
H20,1.491,-1.083,0.154
H21,1.023,-2.130,-1.169
H22,-0.943,-0.615,-1.629

SMILES: N#CC[C@@H]1C=CCC[C@@H]1[N+](=O)[O-]


atom,x (Å),y (Å),z (Å)
C1,-3.276,0.008,1.345
C2,-2.307,-0.869,1.096
C3,-0.834,-0.582,1.174
O4,-0.270,-1.143,-0.009
C5,1.137,-1.216,0.044
C6,1.670,-1.720,-1.251
C7,0.917,-1.984,-2.315
S8,1.704,-2.494,-3.818
C9,0.910,-4.106,-3.906
O10,3.132,-2.736,-3.514
C11,-0.498,0.879,1.322
C12,-0.096,1.404,2.545
C13,0.180,2.759,2.690
C14,0.073,3.619,1.598
N15,0.295,4.990,1.745
C16,-0.323,3.093,0.364
C17,-0.606,1.743,0.233
H18,-4.314,-0.287,1.290
H19,-3.056,1.033,1.612
H20,-2.548,-1.892,0.829
H21,-0.424,-1.120,2.041
H22,1.567,-0.231,0.253
H23,1.450,-1.884,0.858
H24,2.741,-1.871,-1.327
H25,-0.155,-1.842,-2.341
H26,1.202,-4.675,-3.027
H27,1.264,-4.587,-4.814
H28,-0.170,-3.974,-3.948
H29,0.001,0.749,3.402
H30,0.486,3.150,3.652
H31,0.907,5.232,2.505
H32,0.560,5.460,0.896
H33,-0.412,3.750,-0.491
H34,-0.909,1.347,-0.727

SMILES: C=C[C@@H](OC/C=C/[S@](C)=O)c1ccc(N)cc1